Tautomeric equilibria (calculated, gas phase, 298.15 K, ±0.3 kcal/mol)

tautomer A,tautomer B,ΔH (A to B) (kcal/mol),ΔG (A to B) (kcal/mol)
NCSC=C(O)O,NCSCC(=O)O,-16.9,-18.0
S=CC=CNCl,SC=CC=NCl,-3.0,-3.0
S=CCC=NCl,SC=CC=NCl,-6.8,-6.0
CCC=C(O)NCOC,CCCC(=O)NCOC,-24.8,-24.8
CCCC(O)=NCOC,CCCC(=O)NCOC,-12.3,-12.7
CCn1ccc(=N)[nH]1,CCn1ccc(N)n1,-22.5,-23.2